**Proton affinities (computed, isolated molecules, 298.15 K, machine-learned potential, ±2 kJ/mol)**

Cc1nnc(S(=O)(=O)c2nnc(Br)s2)s1

ion formed,atom,proton affinity (kJ/mol)
Cc1n[nH+]c(S(=O)(=O)c2nnc(Br)s2)s1,N,873
Cc1[nH+]nc(S(=O)(=O)c2nnc(Br)s2)s1,N,873
Cc1nnc(S(=O)(=O)c2[nH+]nc(Br)s2)s1,N,866
Cc1nnc(S(=O)(=O)c2n[nH+]c(Br)s2)s1,N,859

Cc1nnc[nH]1

ion formed,atom,proton affinity (kJ/mol)
Cc1[nH]cn[nH+]1,N,937
Cc1n[nH+]c[nH]1,N,934

Cc1nncc(N(O)CO)c1Br

ion formed,atom,proton affinity (kJ/mol)
Cc1[nH+]ncc(N(O)CO)c1Br,N,953
Cc1n[nH+]cc(N(O)CO)c1Br,N,947
Cc1nncc([NH+](O)CO)c1Br,N,842
Cc1nncc(N([OH2+])CO)c1Br,O,754

Cc1nnccc1CN

ion formed,atom,proton affinity (kJ/mol)
Cc1n[nH+]ccc1CN,N,963
Cc1[nH+]nccc1CN,N,961
Cc1nnccc1C[NH3+],N,880

Cc1nnccc1CP(C)C

ion formed,atom,proton affinity (kJ/mol)
Cc1[nH+]nccc1CP(C)C,N,964
Cc1n[nH+]ccc1CP(C)C,N,962
Cc1nnccc1C[PH+](C)C,P,928

Cc1nnccc1[Si](C)(C)CC=NO

ion formed,atom,proton affinity (kJ/mol)
Cc1[nH+]nccc1[Si](C)(C)CC=NO,N,975
Cc1n[nH+]ccc1[Si](C)(C)CC=NO,N,966
Cc1nnccc1[Si](C)(C)CC=[NH+]O,N,894

Cc1nncn1C(C)(C)C

ion formed,atom,proton affinity (kJ/mol)
Cc1[nH+]ncn1C(C)(C)C,N,977
Cc1n[nH+]cn1C(C)(C)C,N,974

Cc1nncn1CCO

ion formed,atom,proton affinity (kJ/mol)
Cc1[nH+]ncn1CCO,N,976
Cc1n[nH+]cn1CCO,N,973
Cc1nncn1CC[OH2+],O,738